## Computed deprotonation enthalpies (gas phase, 298.15 K, ±2 kJ/mol)

### CC(=O)NCNCNC(C)=O

ion formed: atom | deprotonation enthalpy (kJ/mol)
CC(=O)[N-]CNCNC(C)=O: N | 1453
[CH2-]C(=O)NCNCNC(C)=O: C | 1518
CC(=O)NC[N-]CNC(C)=O: N | 1559

### CC(=O)NCC(=O)N(C)Cc1ccccc1

CC(=O)[N-]CC(=O)N(C)Cc1ccccc1: N | 1474
CC(=O)N[CH-]C(=O)N(C)Cc1ccccc1: C | 1504
[CH2-]C(=O)NCC(=O)N(C)Cc1ccccc1: C | 1542